Effects of one substituent (calculated, gas phase, 298.15 K, from a machine-learned potential, ±0.02 eV):

Bond dissociation enthalpy:

substituent	molecule	product	bond dissociation enthalpy (eV)
tert-butyl	CC(C)(C)COC(=O)NCF	CC(C)(C)[CH]OC(=O)NCF + [H]	4.292
methylsulfonyl	CS(=O)(=O)COC(=O)NCF	CS(=O)(=O)[CH]OC(=O)NCF + [H]	4.354
dimethylamino	CN(C)COC(=O)NCF	CN(C)[CH]OC(=O)NCF + [H]	4.186
formyl	O=CCOC(=O)NCF	O=C[CH]OC(=O)NCF + [H]	3.793
methyl	CCOC(=O)NCF	C[CH]OC(=O)NCF + [H]	4.307
ethynyl	C#CCOC(=O)NCF	C#C[CH]OC(=O)NCF + [H]	3.797
chloro	O=C(NCF)OCCl	O=C(NCF)O[CH]Cl + [H]	4.221
carboxy	O=C(O)COC(=O)NCF	O=C(O)[CH]OC(=O)NCF + [H]	4.061

Loss of hydrogen from the alcohol:

substituent	molecule	product	reaction enthalpy (eV)
chloro	O=CCC(O)CCl	O=CCC(=O)CCl + [H][H]	0.868
mercapto	O=CCC(O)CS	O=CCC(=O)CS + [H][H]	0.827
tert-butyl	CC(C)(C)CC(O)CC=O	CC(C)(C)CC(=O)CC=O + [H][H]	0.709
phenyl	O=CCC(O)Cc1ccccc1	O=CCC(=O)Cc1ccccc1 + [H][H]	0.771
methoxycarbonyl	COC(=O)CC(O)CC=O	COC(=O)CC(=O)CC=O + [H][H]	0.835
methylsulfonyl	CS(=O)(=O)CC(O)CC=O	CS(=O)(=O)CC(=O)CC=O + [H][H]	0.837
formyl	O=CCC(O)CC=O	O=CCC(=O)CC=O + [H][H]	0.821
acetamido	CC(=O)NCC(O)CC=O	CC(=O)NCC(=O)CC=O + [H][H]	0.834

Proton affinity:

substituent	molecule	product	proton affinity (eV)
4-methoxyphenyl	COc1ccc(C2CC=CC(=O)C2)cc1	COc1ccc(C2CC=CC(=[OH+])C2)cc1	9.078
bromo	O=C1C=CCC(Br)C1	[OH+]=C1C=CCC(Br)C1	8.733
chloro	O=C1C=CCC(Cl)C1	[OH+]=C1C=CCC(Cl)C1	8.716
ethyl	CCC1CC=CC(=O)C1	CCC1CC=CC(=[OH+])C1	9.001
dimethylphosphino	CP(C)C1CC=CC(=O)C1	CP(C)C1CC=CC(=[OH+])C1	8.989
phenyl	O=C1C=CCC(c2ccccc2)C1	[OH+]=C1C=CCC(c2ccccc2)C1	9.005
carboxy	O=C1C=CCC(C(=O)O)C1	O=C(O)C1CC=CC(=[OH+])C1	8.939
hydroxy	O=C1C=CCC(O)C1	OC1CC=CC(=[OH+])C1	8.912